Computed bonds broken and formed (gas phase, 298.15 K, bond dissociation enthalpies in kJ/mol, ±2 kJ/mol):

C1CCc2n[nH]nc2C1 + ClCl -> Cl + ClC1CCc2n[nH]nc2C1
Broken: H-C in C1CCc2n[nH]nc2C1 415, Cl-Cl in ClCl 242
Formed: H-Cl in Cl 431, C-Cl in ClC1CCc2n[nH]nc2C1 356
ΔH = 657 - 787 = -130 kJ/mol